Calculated positions (pm), relaxed molecules. Atoms in the order of the SMILES, hydrogens last

atom  x (pm)  y (pm)  z (pm)
C1    104.5   157.4   289.1
C2    -0.4    137.8   208.0
C3    11.7    72.5    79.6
C4    -91.7   52.3    -4.6
O5    -214.9  100.9   25.0
C6    -320.1  3.9     27.1
C7    -72.3   -10.2   -138.0
O8    -160.8  -12.3   -221.4
C9    57.4    -69.7   -165.2
C10   163.0   -122.1  -191.7
C11   289.7   -186.1  -224.7
H12   93.2    205.9   384.9
H13   203.8   125.2   260.9
H14   -99.2   171.0   237.1
H15   109.7   39.2    47.9
H16   -408.9  57.4    59.1
H17   -335.8  -38.8   -71.5
H18   -296.8  -74.6   99.2
H19   365.8   -162.1  -150.7
H20   324.5   -153.3  -322.3
H21   277.4   -294.3  -227.5

Bonds of each atom but hydrogen, with their lengths:
C1: C2 134.0, H12 108.0, H13 108.1
C2: C1 134.0, C3 144.6, H14 108.2
C3: C2 144.6, C4 134.9, H15 108.2
C4: C3 134.9, O5 135.7, C7 148.6
O5: C4 135.7, C6 143.1
C6: O5 143.1, H16 108.5, H17 108.6, H18 109.1
C7: C4 148.6, O8 121.6, C9 145.3
O8: C7 121.6
C9: C7 145.3, C10 120.8
C10: C9 120.8, C11 145.7
C11: C10 145.7, H19 108.8, H20 108.7, H21 108.9

Double bonds: C1=C2, C3=C4, C7=O8
Triple bond: C9#C10

SMILES: C=C/C=C(\OC)C(=O)C#CC


atom  x (pm)  y (pm)  z (pm)
N1    -79.9   468.2   -235.0
C2    -77.6   361.4   -190.2
C3    -75.9   229.6   -135.6
C4    27.7    186.2   -62.2
C5    40.1    53.5    -1.6
C6    157.5   22.9    68.5
C7    175.6   -101.0  128.2
C8    75.6    -197.0  118.6
C9    -41.8   -167.9  49.4
C10   -148.5  -270.2  40.2
O11   -253.4  -253.5  -17.4
C12   -59.5   -43.6   -10.4
H13   -161.9  167.6   -157.1
H14   110.4   254.0   -45.4
H15   235.3   97.8    75.9
H16   266.9   -122.5  181.7
H17   87.9    -294.1  164.8
H18   -126.2  -365.8  90.7
H19   -152.4  -25.7   -62.8

Bonds of each atom but hydrogen, with their lengths:
N1: C2 115.8
C2: N1 115.8, C3 142.7
C3: C2 142.7, C4 134.2, H13 108.2
C4: C3 134.2, C5 146.4, H14 108.3
C5: C4 146.4, C6 140.1, C12 139.4
C6: C5 140.1, C7 138.7, H15 108.2
C7: C6 138.7, C8 139.0, H16 108.0
C8: C7 139.0, C9 139.3, H17 108.2
C9: C8 139.3, C10 148.1, C12 139.1
C10: C9 148.1, O11 120.8, H18 110.4
O11: C10 120.8
C12: C5 139.4, C9 139.1, H19 108.2

Double bonds: C3=C4, C10=O11
Triple bond: N1#C2
Aromatic bonds: C5:C6, C5:C12, C6:C7, C7:C8, C8:C9, C9:C12

SMILES: N#C/C=C/c1cccc(C=O)c1